## Geometry, calculated (gas phase, Å, at the energy minimum)

22
C8H12O2
C -0.396 -1.756 3.152
H 0.381 -1.072 2.803
H -1.989 -1.662 1.142
H -1.290 1.264 1.843
O 2.540 1.372 -4.047
O -1.673 -1.155 3.124
H -0.198 -2.031 4.183
H -0.556 -0.646 -0.426
H 1.430 2.335 -1.769
H 0.600 -0.642 -2.227
H -0.376 -2.656 2.528
C 1.092 0.294 -2.441
C 0.191 1.406 -0.396
H -3.120 -0.524 1.895
H 0.157 2.318 0.189
H 2.438 2.127 -3.462
C 0.924 1.406 -1.531
C -1.276 0.346 1.264
C -0.564 0.286 0.129
H 1.923 -0.538 -4.205
C -2.069 -0.797 1.812
C 1.831 0.324 -3.563

Structure: COC/C=C/C=C\C=C/O

19
C5H8N2O3S
O 1.311 3.172 2.170
H -0.264 0.161 0.591
C -1.320 -1.346 -0.926
H 0.306 -1.881 -2.148
C 1.309 1.525 0.494
C 0.888 -0.309 -1.043
H -3.043 -2.711 -0.846
N 0.490 0.458 -0.011
H -1.396 -3.532 -0.897
C -1.972 -2.632 -0.725
C 0.626 2.124 1.692
S 2.313 -0.087 -1.868
N 0.017 -1.308 -1.375
O -1.541 -1.853 0.394
H 0.823 3.495 2.938
O -0.399 1.720 2.174
H 1.467 2.295 -0.261
H -1.915 -0.465 -1.140
H 2.301 1.172 0.786

Structure: O=C(O)CNC(=S)N[C@H]1CO1